Computed effects of one substituent (isolated molecules, 298.15 K, machine-learned potential, ±2 kJ/mol):

Bond dissociation enthalpy

| substituent | molecule | product | bond dissociation enthalpy (kJ/mol) |
| --- | --- | --- | --- |
| dimethylamino | CN(C)c1ncc(N)cn1 | CN(C)c1n[c]c(N)cn1 + [H] | 440 |
| mercapto | Nc1cnc(S)nc1 | Nc1[c]nc(S)nc1 + [H] | 444 |
| chloro | Nc1cnc(Cl)nc1 | Nc1[c]nc(Cl)nc1 + [H] | 446 |
| methylsulfonyl | CS(=O)(=O)c1ncc(N)cn1 | CS(=O)(=O)c1n[c]c(N)cn1 + [H] | 447 |
| nitro | Nc1cnc([N+](=O)[O-])nc1 | Nc1[c]nc([N+](=O)[O-])nc1 + [H] | 449 |

Deprotonation enthalpy

| substituent | molecule | product | deprotonation enthalpy (kJ/mol) |
| --- | --- | --- | --- |
| nitro | CN(C)CC(=O)Nc1cccc([N+](=O)[O-])c1 | CN(C)[CH-]C(=O)Nc1cccc([N+](=O)[O-])c1 | 1497 |
| methylsulfonyl | CN(C)CC(=O)Nc1cccc(S(C)(=O)=O)c1 | CN(C)[CH-]C(=O)Nc1cccc(S(C)(=O)=O)c1 | 1500 |
| aminomethyl | CN(C)CC(=O)Nc1cccc(CN)c1 | CN(C)[CH-]C(=O)Nc1cccc(CN)c1 | 1527 |
| vinyl | C=Cc1cccc(NC(=O)CN(C)C)c1 | C=Cc1cccc(NC(=O)[CH-]N(C)C)c1 | 1529 |
| tert-butyl | CN(C)CC(=O)Nc1cccc(C(C)(C)C)c1 | CN(C)[CH-]C(=O)Nc1cccc(C(C)(C)C)c1 | 1537 |